## Electron affinities of radicals, computed (isolated molecules, 298.15 K, ±0.6 kcal/mol)

radical: anion, electron affinity (kcal/mol)
N#C[CH]NS(=O)(=O)c1cccc([N+](=O)[O-])c1: N#C[CH-]NS(=O)(=O)c1cccc([N+](=O)[O-])c1, 56.2
N#CC[N]S(=O)(=O)c1cccc([N+](=O)[O-])c1: N#CC[N-]S(=O)(=O)c1cccc([N+](=O)[O-])c1, 95.0
N#C[CH]NS(=O)(=O)c1ccccc1: N#C[CH-]NS(=O)(=O)c1ccccc1, 47.9
N#CC[N]S(=O)(=O)c1ccccc1: N#CC[N-]S(=O)(=O)c1ccccc1, 85.7